Enthalpies of isomers (calculated, isolated molecules, 298.15 K)

C16H24FN (±1.2 kJ/mol)

isomer	relative enthalpy (kJ/mol)
Cc1ccccc1CN[C@H]1CCCC[C@](C)(F)C1	0.0
Cc1ccccc1CN[C@H]1CCCC[C@@](C)(F)C1	3.2

C15H28N2S (±1.2 kJ/mol)

isomer	relative enthalpy (kJ/mol)
NC[C@H]1C[C@H]2SCCC[C@@H]2C[C@@]2(N)CCCC[C@@H]12	0.0
NC[C@H]1C[C@H]2SCCC[C@H]2C[C@@]2(N)CCCC[C@H]12	3.4
NC[C@H]1C[C@@H]2SCCC[C@@H]2C[C@]2(N)CCCC[C@H]12	9.1
NC[C@H]1C[C@@H]2SCCC[C@H]2C[C@]2(N)CCCC[C@@H]12	10.4

C10H12O3 (±2 kJ/mol)

isomer	relative enthalpy (kJ/mol)
O=C(O)Cc1cccc(CCO)c1	0.0
COC(=O)c1cccc(CCO)c1	39.5
CC(=O)Oc1ccc(CCO)cc1	42.0
COCc1cccc(CC(=O)O)c1	52.6
COCc1ccc(CC(=O)O)cc1	53.3

C14H19NO (±1.1 kJ/mol)

isomer	relative enthalpy (kJ/mol)
C=C(CO/C=C/C(C)(C)C)c1ccncc1	0.0
C=C(CO/C=C\C(C)(C)C)c1ccncc1	6.0

C11H14NOP (±3 kJ/mol)

isomer	relative enthalpy (kJ/mol)
CP(C)[C@H]1NC(=O)[C@@H]1c1ccccc1	0.0
CCOc1c(C#N)cccc1P(C)C	22.3
C[C@H](Oc1cccc(C#N)c1)P(C)C	25.8
COc1cc(C)cc(C#N)c1P(C)C	30.9
CP(C)COCc1ccc(C#N)cc1	47.7
C#Cc1cc(P(C)C)ncc1CCO	156.4

C13H14N2O3 (±1.2 kJ/mol)

isomer	relative enthalpy (kJ/mol)
CC(=O)N/C(=C/c1ccc([N+](=O)[O-])cc1)C1CC1	0.0
CC(=O)N/C(=C\c1ccc([N+](=O)[O-])cc1)C1CC1	5.0

C8H13NO3S2 (±1 kJ/mol)

isomer	relative enthalpy (kJ/mol)
C=C(SC(=O)OC)[C@H]1S[C@@H]1[C@@H](C)NO	0.0
C=C(SC(=O)OC)[C@H]1S[C@@H]1[C@H](C)NO	10.2
C=C(SC(=O)OC)[C@H]1S[C@H]1[C@@H](C)NO	18.4
C=C(SC(=O)OC)[C@H]1S[C@H]1[C@H](C)NO	26.3

C6H9F3N2O3 (±3 kJ/mol)

isomer	relative enthalpy (kJ/mol)
CC(=O)NCOC(=O)NCC(F)(F)F	0.0
CC(=O)OCNC(=O)[C@H](N)C(F)(F)F	39.7